Geometry, computed (gas phase, Å, at the energy minimum):

29
C13H13NO2
H 1.2474 -1.9363 0.0692
H -2.8922 -4.0678 -2.7916
N 1.8148 5.0862 3.2443
H 0.3014 -3.9558 -0.9507
H 0.0596 4.1435 0.8044
C 1.7560 2.9144 0.5252
H -2.3863 0.1785 -0.7192
C -1.8115 -0.7350 -0.7705
H -2.7041 -4.8809 -1.2431
C -2.1777 -4.3062 -2.0061
C 1.5058 4.7448 2.1839
H -1.4028 -4.9443 -2.4258
C -0.5158 -0.7394 -0.2493
O 2.2420 2.7157 -0.5612
C 1.7067 1.8475 1.5955
C 0.2386 -1.9106 -0.3177
C -2.3387 -1.8808 -1.3424
H 1.4496 4.9909 0.0959
H 2.6841 1.8284 2.0820
C 1.3935 0.4949 0.9838
C 0.0157 0.5106 0.3520
H 2.1260 0.2494 0.2128
H 1.4387 -0.2939 1.7357
C -0.2957 -3.0551 -0.8961
O -0.6360 1.5402 0.3428
C -1.5904 -3.0589 -1.4122
C 1.1426 4.2726 0.8514
H -3.3427 -1.8658 -1.7457
H 0.9715 2.1130 2.3529

Structure: Cc1ccc(C(=O)CCC(=O)CC#N)cc1

13
C5H4FNO2
N 3.3963 -0.7521 1.3929
C 0.0319 -0.6976 0.3467
C -1.0225 0.6615 -1.4481
H -1.5956 0.7151 0.5779
C -1.2372 -0.0260 -0.1346
O -0.0610 0.6367 -2.1355
H -0.1631 -1.3366 1.2106
C 1.0713 0.3101 0.7582
C 2.3861 -0.2631 1.1115
H -2.0368 -0.7536 -0.2713
O 0.8848 1.4966 0.8323
F -2.1196 1.3451 -1.8167
H 0.4653 -1.3363 -0.4241

Structure: N#CC(=O)CCC(=O)F

14
C5H5NO2S
H -1.5432 -2.5398 2.3979
O -0.1648 -1.8902 0.3539
N 0.6357 0.7652 -3.8691
O -1.4671 0.6426 -1.1783
H 1.4998 -0.1793 -0.6248
C -0.2847 0.6393 -1.4031
C 0.2090 0.7013 -2.7955
C 0.2179 0.3785 1.0295
C -0.3542 -1.0182 1.1609
S -1.3060 -1.2471 2.6458
H -0.5632 1.1026 1.2593
H 0.9964 0.4887 1.7857
C 0.7916 0.6044 -0.3539
H 1.3328 1.5519 -0.4083

Structure: N#CC(=O)CCC(=O)S

15
C5H4N2O4
O -0.8516 -1.4816 1.1223
C -0.5989 0.8498 0.6027
H -0.5310 1.5554 1.4330
N -3.7476 0.1145 1.9973
N 2.0378 -0.8426 -1.6862
H 1.3630 -0.0600 0.7972
O 3.0264 -0.4369 -1.0898
C -1.3212 -0.3735 1.1002
C -2.6874 -0.1269 1.6014
H -1.2215 1.3238 -0.1580
C 0.6734 -0.2958 -1.1855
O 2.0103 -1.6063 -2.6240
C 0.7792 0.5058 0.0738
O -0.2840 -0.5309 -1.8362
H 1.3532 1.4053 -0.1480

Structure: N#CC(=O)CCC(=O)[N+](=O)[O-]